Enthalpies of homolysis (calculated, isolated molecules, 298.15 K, machine-learned potential, ±2 kJ/mol)

**CCC1CCN(F)CC1**

bond,radicals formed,enthalpy of homolysis (kJ/mol)
C-H,[CH2]CC1CCN(F)CC1 + [H],424.8
C-H,CCC1[CH]CN(F)CC1 + [H],420.1
C-H,C[CH]C1CCN(F)CC1 + [H],413.6
C-H,CC[C]1CCN(F)CC1 + [H],409.0
C-H,CCC1C[CH]N(F)CC1 + [H],402.2
C-C,[CH3] + [CH2]C1CCN(F)CC1,374.6
C-C,[CH2]C + FN1CC[CH]CC1,369.1
F-N,CCC1CC[N]CC1 + [F],303.5

**O=C1NCC1c1ccc(F)cc1**

bond,radicals formed,enthalpy of homolysis (kJ/mol)
C-F,O=C1NCC1c1cc[c]cc1 + [F],529.6
C-H,O=C1NCC1c1c[c]c(F)cc1 + [H],481.5
C-H,O=C1NCC1c1[c]cc(F)cc1 + [H],470.7
N-H,O=C1[N]CC1c1ccc(F)cc1 + [H],454.0
C-C,O=C1[CH]CN1 + Fc1cc[c]cc1,435.8
C-H,O=C1N[CH]C1c1ccc(F)cc1 + [H],410.3
C-H,O=C1NC[C]1c1ccc(F)cc1 + [H],361.0

**NCC1CCCNC1N**

bond,radicals formed,enthalpy of homolysis (kJ/mol)
N-H,[NH]C1NCCCC1CN + [H],423.9
C-H,NC[C]1CCCNC1N + [H],417.6
N-H,[NH]CC1CCCNC1N + [H],417.4
C-H,NCC1C[CH]CNC1N + [H],417.1
C-H,NCC1[CH]CCNC1N + [H],412.0
N-H,NCC1CCC[N]C1N + [H],395.1
C-H,NCC1CC[CH]NC1N + [H],386.0
C-H,N[CH]C1CCCNC1N + [H],381.3
C-H,NCC1CCCN[C]1N + [H],374.2
C-N,[NH2] + [CH2]C1CCCNC1N,358.8
C-C,[CH2]N + NC1[CH]CCCN1,348.9
C-N,NCC1[CH]NCCC1 + [NH2],347.8

**Cc1csc(Cl)n1**

bond,radicals formed,enthalpy of homolysis (kJ/mol)
C-H,Cc1[c]sc(Cl)n1 + [H],495.0
C-C,[CH3] + Clc1n[c]cs1,450.2
C-Cl,Cc1cs[c]n1 + [Cl],389.3
C-H,[CH2]c1csc(Cl)n1 + [H],378.8

**C#CCC1CC(=O)OC1=O**

bond,radicals formed,enthalpy of homolysis (kJ/mol)
C-H,[C]#CCC1CC(=O)OC1=O + [H],559.5
C-C,[C]#C + [CH2]C1CC(=O)OC1=O,526.3
C-H,C#CCC1[CH]C(=O)OC1=O + [H],399.7
C-H,C#CC[C]1CC(=O)OC1=O + [H],384.1
C-H,C#C[CH]C1CC(=O)OC1=O + [H],376.8
C-C,C#C[CH2] + O=C1[CH]CC(=O)O1,305.2

**CNC(=O)C(N)c1ccc(N)cc1**

bond,radicals formed,enthalpy of homolysis (kJ/mol)
C-H,CNC(=O)C(N)c1c[c]c(N)cc1 + [H],472.3
C-H,CNC(=O)C(N)c1[c]cc(N)cc1 + [H],469.3
N-H,C[N]C(=O)C(N)c1ccc(N)cc1 + [H],452.5
C-N,CNC(=O)C(N)c1cc[c]cc1 + [NH2],435.9
N-H,CNC(=O)C([NH])c1ccc(N)cc1 + [H],420.3
C-N,C[NH] + Nc1ccc(C(N)[C]=O)cc1,413.1
C-N,[CH3] + [NH]C(=O)C(N)c1ccc(N)cc1,403.1
C-H,[CH2]NC(=O)C(N)c1ccc(N)cc1 + [H],390.0
N-H,CNC(=O)C(N)c1ccc([NH])cc1 + [H],378.4
C-C,CNC(=O)[CH]N + Nc1cc[c]cc1,364.8
C-H,CNC(=O)[C](N)c1ccc(N)cc1 + [H],319.9
C-C,CN[C]=O + N[CH]c1ccc(N)cc1,298.0
C-N,CNC(=O)[CH]c1ccc(N)cc1 + [NH2],297.7

**COCNCCc1ccccc1**

bond,radicals formed,enthalpy of homolysis (kJ/mol)
C-H,COCNCCc1cc[c]cc1 + [H],472.2
C-H,COCNCCc1[c]cccc1 + [H],469.9
C-H,COCNCCc1c[c]ccc1 + [H],469.8
C-C,[CH2]CNCOC + [c]1ccccc1,432.9
N-H,COC[N]CCc1ccccc1 + [H],408.5
C-H,[CH2]OCNCCc1ccccc1 + [H],398.8
C-H,CO[CH]NCCc1ccccc1 + [H],392.2
C-H,COCN[CH]Cc1ccccc1 + [H],384.3
C-H,COCNC[CH]c1ccccc1 + [H],369.9
C-N,COC[NH] + [CH2]Cc1ccccc1,358.3
C-N,[CH2]OC + [NH]CCc1ccccc1,354.5
C-O,[CH3] + [O]CNCCc1ccccc1,347.8
C-O,C[O] + [CH2]NCCc1ccccc1,343.5
C-C,[CH2]NCOC + [CH2]c1ccccc1,302.5

**COC(=O)c1ccc(C=O)s1**

bond,radicals formed,enthalpy of homolysis (kJ/mol)
C-H,COC(=O)c1[c]cc(C=O)s1 + [H],490.8
C-H,COC(=O)c1c[c]c(C=O)s1 + [H],486.7
C-C,CO[C]=O + O=Cc1cc[c]s1,465.1
C-C,COC(=O)c1cc[c]s1 + [CH]=O,431.3
C-O,C[O] + O=[C]c1ccc(C=O)s1,419.8
C-H,[CH2]OC(=O)c1ccc(C=O)s1 + [H],416.5
C-H,COC(=O)c1ccc([C]=O)s1 + [H],378.8
C-O,[CH3] + [O]C(=O)c1ccc(C=O)s1,375.6